## Geometry and vibrations of CC#CCOC(=O)CC(=O)O, C7H8O4, computed (isolated molecules, Å, at the energy minimum)

Frequencies (harmonic, cm-1): 7, 8, 40, 54, 89, 156, 164, 220, 299, 344, 358, 374, 412, 485, 542, 645, 662, 745, 782, 828, 888, 916, 972, 1006, 1052, 1058, 1060, 1181, 1215, 1234, 1278, 1308, 1374, 1420, 1421, 1436, 1464, 1490, 1491, 1492, 1764, 1843, 2326, 3054, 3075, 3093, 3131, 3131, 3133, 3151, 3510
Zero-point energy: 90.3 kcal/mol
Entropy at 298.15 K (vibrations below 60 cm^-1 counted as 60): 460.0 J/(mol K)
Rotational constants (GHz): 2.313, 0.464, 0.433

19
CC#CCOC(=O)CC(=O)O C7H8O4
O -0.7011 -1.2801 0.4905
H 0.1160 -2.5486 1.3704
C -0.8417 1.0964 -1.4435
C -1.5994 1.1021 -0.2002
H -2.3574 0.3224 -0.2046
O 1.6913 -1.8679 3.8288
O 0.6591 -2.8447 2.1268
C -0.3302 -0.3365 1.1540
C -0.2060 1.0844 -2.4673
H 0.2690 0.1850 3.1309
H 1.5619 0.0932 1.9727
H 1.4908 1.6108 -3.5949
C 0.5630 1.0538 -3.7063
H 0.8059 0.0292 -3.9801
O -0.7356 0.9134 0.9449
H -2.0644 2.0672 -0.0262
H -0.0068 1.5001 -4.5186
C 1.0402 -1.7776 2.8259
C 0.6454 -0.4025 2.2967